# Calculated conformers (isolated molecules, atoms numbered as in the SMILES, hydrogens last, from a machine-learned potential, ±0.4 kJ/mol)

## CC(=O)Nc1ccc(-c2ccc([N+](=O)[O-])cc2)o1

conformer: shape, relative energy (kJ/mol)
- 1: C1-C2-N4-C5 179°; C2-N4-C5-C6 0°; C7-C8-C9-C10 0°; C11-C12-N13-O14 0°, 0.00
- 2: C1-C2-N4-C5 180°; C2-N4-C5-C6 0°; C7-C8-C9-C10 -180°; C11-C12-N13-O14 0°, 0.01
- 3: C1-C2-N4-C5 0°; C2-N4-C5-C6 0°; C7-C8-C9-C10 0°; C11-C12-N13-O14 -180°, 11.20
- 4: C1-C2-N4-C5 0°; C2-N4-C5-C6 180°; C7-C8-C9-C10 0°; C11-C12-N13-O14 0°, 14.86
- 5: C1-C2-N4-C5 178°; C2-N4-C5-C6 -179°; C7-C8-C9-C10 180°; C11-C12-N13-O14 180°, 19.23

## C[C@]1(N)CCC[C@@H](NO)[C@H]1C(=O)O

- 1: C1-C2-N3-H17 -61°; C6-C7-N8-O9 35°; C7-N8-O9-H27 71°; C7-C10-C11-O12 -141°; C10-C11-O13-H29 -14°; C1 on C2 equatorial; N3 on C2 axial; N8 on C7 axial; C11 on C10 equatorial; hydrogen bond O9-H···N3 1.82 Å, 0.00
- 2: C1-C2-N3-H17 -54°; C6-C7-N8-O9 -66°; C7-N8-O9-H27 -56°; C7-C10-C11-O12 -77°; C10-C11-O13-H29 4°; C1 on C2 equatorial; N3 on C2 axial; N8 on C7 axial; C11 on C10 equatorial; hydrogen bond O13-H···N3 1.70 Å, 0.85
- 3: C1-C2-N3-H17 61°; C6-C7-N8-O9 -169°; C7-N8-O9-H27 -110°; C7-C10-C11-O12 82°; C10-C11-O13-H29 178°; C1 on C2 axial; N3 on C2 equatorial; N8 on C7 equatorial; C11 on C10 axial, 4.24
- 4: C1-C2-N3-H17 57°; C6-C7-N8-O9 -78°; C7-N8-O9-H27 127°; C7-C10-C11-O12 55°; C10-C11-O13-H29 -179°; C1 on C2 equatorial; N3 on C2 axial; N8 on C7 axial; C11 on C10 equatorial; hydrogen bond N8-H···O12 2.12 Å, 4.86
- 5: C1-C2-N3-H17 -177°; C6-C7-N8-O9 -73°; C7-N8-O9-H27 127°; C7-C10-C11-O12 29°; C10-C11-O13-H29 -179°; C1 on C2 equatorial; N3 on C2 axial; N8 on C7 axial; C11 on C10 equatorial; hydrogen bond N8-H···O12 2.05 Å, 8.52

## O=[N+]([O-])C/C=C\C1CCCCC1

- 1: O1-N2-C4-C5 -89°; N2-C4-C5-C6 -91°; C5-C6-C7-C8 -127°; C6 on C7 equatorial, 0.00
- 2: O1-N2-C4-C5 94°; N2-C4-C5-C6 -95°; C5-C6-C7-C8 103°; C6 on C7 axial, 8.50
- 3: O1-N2-C4-C5 98°; N2-C4-C5-C6 -99°; C5-C6-C7-C8 -12°; C6 on C7 equatorial, 14.12
- 4: O1-N2-C4-C5 -101°; N2-C4-C5-C6 108°; C5-C6-C7-C8 -4°; C6 on C7 equatorial, 15.26

## COc1ccc2c(N)ccc(OC)c2c1

- 1: C1-O2-C3-C4 179°; C6-C7-N8-H21 45°; C10-C11-O12-C13 0°, 0.00
- 2: C1-O2-C3-C4 0°; C6-C7-N8-H21 -170°; C10-C11-O12-C13 0°, 8.02
- 3: C1-O2-C3-C4 -179°; C6-C7-N8-H21 41°; C10-C11-O12-C13 -88°, 9.94

## N#Cc1cccc(/C=C/CBr)c1

- 1: C6-C7-C8-C9 -15°; C8-C9-C10-Br11 -114°, 0.00
- 2: C6-C7-C8-C9 168°; C8-C9-C10-Br11 -114°, 0.33
- 3: C6-C7-C8-C9 -163°; C8-C9-C10-Br11 0°, 5.22

## CCCNCCO

- 1: C1-C2-C3-N4 -179°; C2-C3-N4-C5 -176°; C3-N4-C5-C6 -171°; N4-C5-C6-O7 57°; C5-C6-O7-H20 -39°; hydrogen bond O7-H···N4 2.24 Å, 0.00
- 2: C1-C2-C3-N4 -177°; C2-C3-N4-C5 -175°; C3-N4-C5-C6 -80°; N4-C5-C6-O7 -53°; C5-C6-O7-H20 36°; hydrogen bond O7-H···N4 2.19 Å, 0.15
- 3: C1-C2-C3-N4 -64°; C2-C3-N4-C5 -178°; C3-N4-C5-C6 -81°; N4-C5-C6-O7 -52°; C5-C6-O7-H20 36°; hydrogen bond O7-H···N4 2.18 Å, 0.82
- 4: C1-C2-C3-N4 64°; C2-C3-N4-C5 -180°; C3-N4-C5-C6 -82°; N4-C5-C6-O7 -54°; C5-C6-O7-H20 38°; hydrogen bond O7-H···N4 2.20 Å, 1.17
- 5: C1-C2-C3-N4 56°; C2-C3-N4-C5 72°; C3-N4-C5-C6 -173°; N4-C5-C6-O7 57°; C5-C6-O7-H20 -40°; hydrogen bond O7-H···N4 2.24 Å, 3.48